**Bond lengths and angles, calculated (gas phase, atoms numbered as in the SMILES, hydrogens last)**

**COC(=O)[C@@H]1[C@@H](CF)[C@H]2NCN[C@H]2C[C@@]1(C)N(C)C**

| bond | length (Å) |
| --- | --- |
| C1-O2 | 1.431 |
| O2-C3 | 1.343 |
| C3=O4 | 1.206 |
| C3-C5 | 1.510 |
| C5-C6 | 1.531 |
| C6-C7 | 1.516 |
| C7-F8 | 1.393 |
| C6-C9 | 1.530 |
| C9-N10 | 1.475 |
| N10-C11 | 1.468 |
| C11-N12 | 1.466 |
| N12-C13 | 1.465 |
| C13-C14 | 1.532 |
| C14-C15 | 1.535 |
| C15-C16 | 1.529 |
| C15-N17 | 1.482 |
| N17-C18 | 1.457 |
| N17-C19 | 1.456 |
| C15-C5 | 1.551 |
| C13-C9 | 1.525 |

| angle | value (degrees) |
| --- | --- |
| C1-O2-C3 | 114.3 |
| O2-C3-O4 | 123.2 |
| O2-C3-C5 | 111.8 |
| O4-C3-C5 | 125.0 |
| C3-C5-C6 | 111.0 |
| C3-C5-C15 | 109.9 |
| C6-C5-C15 | 112.6 |
| C5-C6-C7 | 108.9 |
| C5-C6-C9 | 112.1 |
| C7-C6-C9 | 110.4 |
| C6-C7-F8 | 109.9 |
| C6-C9-N10 | 112.4 |
| C6-C9-C13 | 115.4 |
| N10-C9-C13 | 102.1 |

**C=C(C)/C=N\OC(=O)Cc1ccc(OC)cc1**

| bond | length (Å) |
| --- | --- |
| C1=C2 | 1.342 |
| C2-C3 | 1.501 |
| C2-C4 | 1.469 |
| C4=N5 | 1.281 |
| N5-O6 | 1.415 |
| O6-C7 | 1.367 |
| C7=O8 | 1.194 |
| C7-C9 | 1.513 |
| C9-C10 | 1.507 |
| C10:C11 | 1.390 |
| C11:C12 | 1.393 |
| C12:C13 | 1.393 |
| C13-O14 | 1.359 |
| O14-C15 | 1.414 |
| C13:C16 | 1.395 |
| C16:C17 | 1.385 |
| C17:C10 | 1.395 |

| angle | value (degrees) |
| --- | --- |
| C1-C2-C3 | 121.3 |
| C1-C2-C4 | 115.4 |
| C3-C2-C4 | 123.3 |
| C2-C4-N5 | 133.5 |
| C4-N5-O6 | 111.4 |
| N5-O6-C7 | 112.2 |
| O6-C7-O8 | 125.2 |
| O6-C7-C9 | 108.9 |
| O8-C7-C9 | 125.9 |
| C7-C9-C10 | 112.9 |
| C9-C10-C11 | 120.4 |
| C9-C10-C17 | 121.4 |
| C11-C10-C17 | 118.2 |
| C10-C11-C12 | 121.5 |

**C=C[C@@H](N/C=C/c1ccc(F)cc1)C(=C)C**

| bond | length (Å) |
| --- | --- |
| C1=C2 | 1.331 |
| C2-C3 | 1.503 |
| C3-N4 | 1.455 |
| N4-C5 | 1.383 |
| C5=C6 | 1.345 |
| C6-C7 | 1.465 |
| C7:C8 | 1.401 |
| C8:C9 | 1.388 |
| C9:C10 | 1.383 |
| C10-F11 | 1.346 |
| C10:C12 | 1.381 |
| C12:C13 | 1.390 |
| C3-C14 | 1.520 |
| C14=C15 | 1.333 |
| C14-C16 | 1.497 |
| C13:C7 | 1.399 |

| angle | value (degrees) |
| --- | --- |
| C1-C2-C3 | 123.5 |
| C2-C3-N4 | 108.0 |
| C2-C3-C14 | 109.6 |
| N4-C3-C14 | 111.7 |
| C3-N4-C5 | 120.7 |
| N4-C5-C6 | 126.7 |
| C5-C6-C7 | 123.8 |
| C6-C7-C8 | 123.0 |
| C6-C7-C13 | 119.2 |
| C8-C7-C13 | 117.7 |
| C7-C8-C9 | 121.4 |
| C8-C9-C10 | 118.8 |
| C9-C10-F11 | 119.0 |
| C9-C10-C12 | 121.9 |

**C/C(=C\Cl)N(C)C**

| bond | length (Å) |
| --- | --- |
| C1-C2 | 1.499 |
| C2=C3 | 1.344 |
| C3-Cl4 | 1.732 |
| C2-N5 | 1.401 |
| N5-C6 | 1.447 |
| N5-C7 | 1.455 |

| angle | value (degrees) |
| --- | --- |
| C1-C2-C3 | 122.7 |
| C1-C2-N5 | 115.8 |
| C3-C2-N5 | 121.4 |
| C2-C3-Cl4 | 123.0 |
| C2-N5-C6 | 116.6 |
| C2-N5-C7 | 115.6 |
| C6-N5-C7 | 111.9 |

**CC[C@@H]1C[C@@H](CN)[C@@H]([C@H](N)CCc2cnc3nnsc3n2)[C@@H](C)S1**

| bond | length (Å) |
| --- | --- |
| C1-C2 | 1.523 |
| C2-C3 | 1.526 |
| C3-C4 | 1.520 |
| C4-C5 | 1.531 |
| C5-C6 | 1.540 |
| C6-N7 | 1.470 |
| C5-C8 | 1.543 |
| C8-C9 | 1.547 |
| C9-N10 | 1.461 |
| C9-C11 | 1.528 |
| C11-C12 | 1.529 |
| C12-C13 | 1.500 |
| C13:C14 | 1.423 |
| C14:N15 | 1.315 |
| N15:C16 | 1.341 |
| C16:N17 | 1.378 |
| N17:N18 | 1.270 |
| N18:S19 | 1.727 |
| S19:C20 | 1.706 |
| C20:N21 | 1.341 |
| C8-C22 | 1.543 |
| C22-C23 | 1.528 |
| C22-S24 | 1.817 |
| S24-C3 | 1.812 |
| N21:C13 | 1.324 |
| C20:C16 | 1.398 |

| angle | value (degrees) |
| --- | --- |
| C1-C2-C3 | 113.1 |
| C2-C3-C4 | 112.9 |
| C2-C3-S24 | 107.4 |
| C4-C3-S24 | 109.4 |
| C3-C4-C5 | 114.7 |
| C4-C5-C6 | 112.0 |
| C4-C5-C8 | 112.4 |
| C6-C5-C8 | 115.0 |
| C5-C6-N7 | 110.1 |
| C5-C8-C9 | 111.9 |
| C5-C8-C22 | 115.1 |
| C9-C8-C22 | 112.3 |
| C8-C9-N10 | 113.7 |
| C8-C9-C11 | 111.8 |

**CC[C@@H]1C[C@H](CN)[C@@H]([C@@H](N)CCc2cnc3nnsc3n2)[C@@H](C)S1**

| bond | length (Å) |
| --- | --- |
| C1-C2 | 1.523 |
| C2-C3 | 1.527 |
| C3-C4 | 1.521 |
| C4-C5 | 1.532 |
| C5-C6 | 1.531 |
| C6-N7 | 1.462 |
| C5-C8 | 1.540 |
| C8-C9 | 1.541 |
| C9-N10 | 1.464 |
| C9-C11 | 1.526 |
| C11-C12 | 1.531 |
| C12-C13 | 1.501 |
| C13:C14 | 1.419 |
| C14:N15 | 1.321 |
| N15:C16 | 1.335 |
| C16:N17 | 1.380 |
| N17:N18 | 1.268 |
| N18:S19 | 1.731 |
| S19:C20 | 1.707 |
| C20:N21 | 1.336 |
| C8-C22 | 1.540 |
| C22-C23 | 1.525 |
| C22-S24 | 1.817 |
| S24-C3 | 1.812 |
| N21:C13 | 1.329 |
| C20:C16 | 1.402 |

| angle | value (degrees) |
| --- | --- |
| C1-C2-C3 | 113.3 |
| C2-C3-C4 | 112.5 |
| C2-C3-S24 | 107.2 |
| C4-C3-S24 | 111.0 |
| C3-C4-C5 | 116.0 |
| C4-C5-C6 | 108.6 |
| C4-C5-C8 | 111.5 |
| C6-C5-C8 | 111.4 |
| C5-C6-N7 | 111.5 |
| C5-C8-C9 | 113.0 |
| C5-C8-C22 | 112.4 |
| C9-C8-C22 | 114.2 |
| C8-C9-N10 | 112.3 |
| C8-C9-C11 | 113.5 |